Reaction thermochemistry, computed (gas phase, 298.15 K, ±3 kJ/mol)

reaction                                                                                     type                                                 reaction enthalpy (kJ/mol)  Gibbs energy of reaction (kJ/mol)  log10 K
c1nnc2c(n1)CCO2 + ClCl = Clc1nnc2c(n1)CCO2 + Cl                                              chlorination of the aromatic ring                    -115.2                      -113.2                             19.8
c1nnc2c(n1)CCO2 + O[N+](=O)[O-] = O=[N+]([O-])c1nnc2c(n1)CCO2 + O                            nitration of the aromatic ring with nitric acid      -91.6                       -87.0                              15.2
c1nnc2c(n1)COCS2 + ClCl = Clc1nnc2c(n1)COCS2 + Cl                                            chlorination of the aromatic ring                    -117.4                      -115.4                             20.2
c1nnc2c(n1)COCS2 + ClCl = ClC1OCSc2nncnc21 + Cl                                              chlorination of a saturated carbon                   -126.3                      -123.5                             21.6
c1nnc2c(n1)SCC2 + ClCl = ClC1Cc2nncnc2S1 + Cl                                                chlorination of a saturated carbon                   -115.0                      -112.7                             19.7
c1nnc2c(n1)SCC2 + OO = O=S1CCc2nncnc21 + O                                                   oxidation of the sulfur atom with hydrogen peroxide  -173.2                      -168.3                             29.5
c1nnc2c(n1)SCNC2 + O[N+](=O)[O-] = O=[N+]([O-])c1nnc2c(n1)SCNC2 + O                          nitration of the aromatic ring with nitric acid      -94.7                       -90.1                              15.8
c1nnc2c(n1)SCNC2 + ClCl = ClC1NCc2nncnc2S1 + Cl                                              chlorination of a saturated carbon                   -113.8                      -110.6                             19.4
c1nnc2c3c(ccc2n1)CCS3 + O[N+](=O)[O-] = O=[N+]([O-])c1nnc2c3c(ccc2n1)CCS3 + O                nitration of the aromatic ring with nitric acid      -93.0                       -87.6                              15.4
c1nnc2c3c(ccc2n1)CCS3 + ClCl = Clc1nnc2c3c(ccc2n1)CCS3 + Cl                                  chlorination of the aromatic ring                    -120.6                      -118.6                             20.8
c1nnc2cc(OC3CC4CCCC43)cnc2n1 + O[N+](=O)[O-] = O=[N+]([O-])c1c(OC2CC3CCCC32)cnc2ncnnc12 + O  nitration of the aromatic ring with nitric acid      -72.4                       -67.2                              11.8
c1nnc2cc(OC3CC4CCCC43)cnc2n1 + O[N+](=O)[O-] = O=[N+]([O-])c1nc2ncnnc2cc1OC1CC2CCCC21 + O    nitration of the aromatic ring with nitric acid      -97.3                       -92.5                              16.2
c1nnc2ccoc2n1 + O[N+](=O)[O-] = O=[N+]([O-])c1cc2nncnc2o1 + O                                nitration of the aromatic ring with nitric acid      -85.2                       -80.4                              14.1
c1nnc2ccoc2n1 + O[N+](=O)[O-] = O=[N+]([O-])c1coc2ncnnc12 + O                                nitration of the aromatic ring with nitric acid      -83.0                       -78.4                              13.7
c1nnc2cnsc2n1 + O[N+](=O)[O-] = O=[N+]([O-])c1nnc2cnsc2n1 + O                                nitration of the aromatic ring with nitric acid      -83.0                       -77.8                              13.6
c1nnc2cnsc2n1 + O[N+](=O)[O-] = O=[N+]([O-])c1nsc2ncnnc12 + O                                nitration of the aromatic ring with nitric acid      -78.4                       -73.8                              12.9
c1nnc2ncsc2n1 + ClCl = Clc1nnc2ncsc2n1 + Cl                                                  chlorination of the aromatic ring                    -115.0                      -113.0                             19.8
c1nnc2ncsc2n1 + O[N+](=O)[O-] = O=[N+]([O-])c1nc2nncnc2s1 + O                                nitration of the aromatic ring with nitric acid      -86.2                       -81.3                              14.2
c1nnc2nocc2n1 + ClCl = Clc1onc2nncnc12 + Cl                                                  chlorination of the aromatic ring                    -104.6                      -103.0                             18.0
c1nnc2nocc2n1 + O[N+](=O)[O-] = O=[N+]([O-])c1onc2nncnc12 + O                                nitration of the aromatic ring with nitric acid      -66.7                       -62.3                              10.9
c1nnc2nscc2n1 + ClCl = Clc1nnc2nscc2n1 + Cl                                                  chlorination of the aromatic ring                    -117.3                      -115.3                             20.2
c1nnc2nscc2n1 + ClCl = Clc1snc2nncnc12 + Cl                                                  chlorination of the aromatic ring                    -99.1                       -97.7                              17.1
c1nnc2nsnc2n1 + O[N+](=O)[O-] = O=[N+]([O-])c1nnc2nsnc2n1 + O                                nitration of the aromatic ring with nitric acid      -79.8                       -74.6                              13.1
c1nnc2nsnc2n1 + ClCl = Clc1nnc2nsnc2n1 + Cl                                                  chlorination of the aromatic ring                    -115.8                      -113.9                             19.9